Bond lengths and angles (calculated, isolated molecules, atoms numbered as in the SMILES, hydrogens last):

O=Cc1cc([N+](=O)[O-])ccc1OC(F)(F)F

bond: length (Å)
O1=C2: 1.209
C2-C3: 1.489
C3:C4: 1.391
C4:C5: 1.380
C5-N6: 1.468
N6=O7: 1.220
N6-O8: 1.222
C5:C9: 1.387
C9:C10: 1.387
C10:C11: 1.391
C11-O12: 1.381
O12-C13: 1.355
C13-F14: 1.330
C13-F15: 1.329
C13-F16: 1.315
C11:C3: 1.397

angle: value (degrees)
O1-C2-C3: 122.0
C2-C3-C4: 118.7
C2-C3-C11: 122.1
C4-C3-C11: 119.1
C3-C4-C5: 119.1
C4-C5-N6: 119.2
C4-C5-C9: 122.0
N6-C5-C9: 118.8
C5-N6-O7: 117.4
C5-N6-O8: 117.3
O7-N6-O8: 125.2
C5-C9-C10: 119.5
C9-C10-C11: 118.9
C10-C11-O12: 124.1

O=Cc1cc[nH]c1Cl

bond: length (Å)
O1=C2: 1.214
C2-C3: 1.456
C3:C4: 1.429
C4:C5: 1.365
C5:N6: 1.380
N6:C7: 1.355
C7-Cl8: 1.703
C7:C3: 1.380

angle: value (degrees)
O1-C2-C3: 123.7
C2-C3-C4: 127.5
C2-C3-C7: 126.2
C4-C3-C7: 106.3
C3-C4-C5: 107.6
C4-C5-N6: 108.1
C5-N6-C7: 109.1
N6-C7-Cl8: 120.6
N6-C7-C3: 108.9
Cl8-C7-C3: 130.4

O=Cc1ccc(C(=O)CB(O)O)s1

bond: length (Å)
O1=C2: 1.210
C2-C3: 1.469
C3:C4: 1.377
C4:C5: 1.407
C5:C6: 1.381
C6-C7: 1.471
C7=O8: 1.224
C7-C9: 1.501
C9-B10: 1.590
B10-O11: 1.360
B10-O12: 1.352
C6:S13: 1.714
S13:C3: 1.713

angle: value (degrees)
O1-C2-C3: 122.9
C2-C3-C4: 126.8
C2-C3-S13: 120.8
C4-C3-S13: 112.4
C3-C4-C5: 112.0
C4-C5-C6: 112.5
C5-C6-C7: 129.8
C5-C6-S13: 111.8
C7-C6-S13: 118.4
C6-C7-O8: 119.2
C6-C7-C9: 119.3
O8-C7-C9: 121.5
C7-C9-B10: 113.8
C9-B10-O11: 117.0

O=Cc1ccc(C(=O)O[C@@H]2C[C@@]2(SCO)[N+](=O)[O-])c(Cl)c1

bond: length (Å)
O1=C2: 1.208
C2-C3: 1.483
C3:C4: 1.394
C4:C5: 1.383
C5:C6: 1.399
C6-C7: 1.488
C7=O8: 1.206
C7-O9: 1.341
O9-C10: 1.400
C10-C11: 1.474
C11-C12: 1.518
C12-S13: 1.757
S13-C14: 1.823
C14-O15: 1.396
C12-N16: 1.495
N16=O17: 1.217
N16-O18: 1.223
C6:C19: 1.394
C19-Cl20: 1.727
C19:C21: 1.389
C21:C3: 1.390
C12-C10: 1.525

angle: value (degrees)
O1-C2-C3: 123.8
C2-C3-C4: 120.5
C2-C3-C21: 118.9
C4-C3-C21: 120.5
C3-C4-C5: 119.5
C4-C5-C6: 120.6
C5-C6-C7: 116.7
C5-C6-C19: 119.5
C7-C6-C19: 123.8
C6-C7-O8: 124.1
C6-C7-O9: 112.3
O8-C7-O9: 123.6
C7-O9-C10: 115.2
O9-C10-C11: 115.2

O=Cc1ccc([C@@H](CCCO)c2ccncn2)cc1

bond: length (Å)
O1=C2: 1.210
C2-C3: 1.477
C3:C4: 1.394
C4:C5: 1.386
C5:C6: 1.397
C6-C7: 1.518
C7-C8: 1.534
C8-C9: 1.527
C9-C10: 1.522
C10-O11: 1.413
C7-C12: 1.513
C12:C13: 1.393
C13:C14: 1.382
C14:N15: 1.338
N15:C16: 1.327
C16:N17: 1.337
C6:C18: 1.396
C18:C19: 1.388
C19:C3: 1.393
N17:C12: 1.337

angle: value (degrees)
O1-C2-C3: 124.4
C2-C3-C4: 120.7
C2-C3-C19: 119.5
C4-C3-C19: 119.8
C3-C4-C5: 119.7
C4-C5-C6: 120.8
C5-C6-C7: 120.3
C5-C6-C18: 119.2
C7-C6-C18: 120.4
C6-C7-C8: 110.3
C6-C7-C12: 108.1
C8-C7-C12: 115.3
C7-C8-C9: 115.4
C8-C9-C10: 115.4

O=Cc1ccc(C(F)(F)F)c2c1NCC2

bond: length (Å)
O1=C2: 1.219
C2-C3: 1.457
C3:C4: 1.404
C4:C5: 1.381
C5:C6: 1.405
C6-C7: 1.501
C7-F8: 1.333
C7-F9: 1.341
C7-F10: 1.342
C6:C11: 1.378
C11:C12: 1.405
C12-N13: 1.363
N13-C14: 1.464
C14-C15: 1.540
C12:C3: 1.399
C15-C11: 1.509

angle: value (degrees)
O1-C2-C3: 124.1
C2-C3-C4: 120.9
C2-C3-C12: 121.1
C4-C3-C12: 118.0
C3-C4-C5: 121.6
C4-C5-C6: 119.3
C5-C6-C7: 120.5
C5-C6-C11: 120.5
C7-C6-C11: 119.0
C6-C7-F8: 112.6
C6-C7-F9: 111.5
C6-C7-F10: 111.5
F8-C7-F9: 107.3
F8-C7-F10: 107.1